Isomers (computed, gas phase, 298.15 K)

C5H4ClF3O2 (±0.2 kcal/mol)

| isomer | relative enthalpy (kcal/mol) |
| --- | --- |
| O=C1O[C@@H](Cl)C[C@@H]1C(F)(F)F | 0.0 |
| O=C1O[C@@H](Cl)C[C@H]1C(F)(F)F | 2.4 |

C7H12O4S2 (±0.6 kcal/mol)

| isomer | relative enthalpy (kcal/mol) |
| --- | --- |
| C=C[C@@H](OC(=O)CSC)S(C)(=O)=O | 0.0 |
| CS(=O)(=O)/C=C/[C@@H]1C[C@H]1S(C)(=O)=O | 25.6 |
| C=C[C@@H](O/C=C/S(C)(=O)=O)[S@](C)=O | 43.5 |
| C=C(CO/C=C/[S@@](C)=O)S(C)(=O)=O | 44.8 |

C8H12ClNO2 (±0.5 kcal/mol)

| isomer | relative enthalpy (kcal/mol) |
| --- | --- |
| COC(=O)[C@@]12CC[C@@H](Cl)C[C@@H]1N2 | 0.0 |
| C=C[C@@H](CCl)O/C=C\NC(C)=O | 13.9 |
| C=C(/C=N/O)[C@@H]1CC[C@@H](Cl)OC1 | 42.3 |

C6H15NO3S (±0.5 kcal/mol)

| isomer | relative enthalpy (kcal/mol) |
| --- | --- |
| CC(C)(C)CNS(=O)(=O)CO | 0.0 |
| CC(C)CNS(=O)(=O)CCO | 0.6 |
| CN(C)C[C@@H](O)CS(C)(=O)=O | 11.9 |
| COC[C@@H](CCN)S(C)(=O)=O | 15.1 |
| COC(CCN)(OC)[S@@](C)=O | 35.3 |
| CN(C)COCOC[S@@](C)=O | 43.1 |

C5H5F3N2O (±0.5 kcal/mol)

| isomer | relative enthalpy (kcal/mol) |
| --- | --- |
| FC(F)(F)OCc1c[nH]cn1 | 0.0 |
| Cn1cncc1OC(F)(F)F | 10.4 |
| Cn1nccc1OC(F)(F)F | 18.2 |
| ONc1ccn(C(F)(F)F)c1 | 46.0 |

C9H14NP (±0.5 kcal/mol)

| isomer | relative enthalpy (kcal/mol) |
| --- | --- |
| CNc1ccccc1P(C)C | 0.0 |
| CNc1ccc(P(C)C)cc1 | 0.8 |

C5H9NO (±0.17 kcal/mol)

| isomer | relative enthalpy (kcal/mol) |
| --- | --- |
| CC/C=C/C=N/O | 0.0 |
| CC/C=C/C=N\O | 0.6 |
| CC/C=C\C=N\O | 1.5 |
| CC/C=C\C=N/O | 2.3 |

C9H20N2 (±0.5 kcal/mol)

| isomer | relative enthalpy (kcal/mol) |
| --- | --- |
| CCC[C@@H]1CNCC[C@@]1(C)N | 0.0 |
| CC[C@@H]1C[C@H](N(C)C)CCN1 | 12.4 |
| CN(C)[C@@H]1CCCCCCN1 | 21.2 |